Geometry (calculated, isolated molecules, Å, at the energy minimum)

NN[C@@]1(C(N)=O)CCC[C@@H]2[C@H]1C[C@H](C(=O)O)C[C@]2(F)[N+](=O)[O-], C12H19FN4O5:

Rotational constants (GHz): 0.355, 0.254, 0.184

41
NN[C@@]1(C(N)=O)CCC[C@@H]2[C@H]1C[C@H](C(=O)O)C[C@]2(F)[N+](=O)[O-] C12H19FN4O5
C -1.913 0.747 1.080
H -1.068 2.728 1.095
C -0.149 0.002 -0.595
C 2.243 0.542 -0.163
H -0.087 -1.482 0.995
H 3.576 -1.092 0.134
N -3.300 1.853 -1.404
H -1.492 -1.243 -2.343
H 1.167 2.069 1.902
C 1.817 -3.230 0.164
H 1.850 -4.258 1.724
C -0.950 1.786 1.636
H -2.946 1.081 1.171
N -2.599 -0.636 -0.754
H -3.949 1.146 -1.106
C -1.633 0.407 -0.391
H 0.632 0.415 2.126
O 3.308 2.623 -0.095
N 3.182 1.561 0.481
C 0.490 1.308 1.512
H -2.942 -0.591 -2.705
O 3.693 1.257 1.549
O 1.686 -3.332 1.505
F 2.536 0.592 -1.498
C 2.538 -0.844 0.353
O -1.126 2.365 -1.743
H 1.770 -1.844 -1.394
C -1.971 1.635 -1.259
H -1.190 1.983 2.680
C 1.577 -1.824 -0.322
H -1.824 -0.175 1.663
N -2.464 -1.199 -2.053
H -3.596 2.626 -1.969
O 2.080 -4.173 -0.533
C 0.815 1.026 0.046
H 0.060 0.020 -1.668
H -0.530 -2.133 -0.573
H 2.408 -0.866 1.431
H -2.553 -1.396 -0.090
H 0.731 1.957 -0.514
C 0.122 -1.413 -0.074

Nc1cccc(NCC=O)c1, C8H10N2O:

Rotational constants (GHz): 2.724, 0.548, 0.460

21
Nc1cccc(NCC=O)c1 C8H10N2O
C 1.286 1.851 0.468
C -0.540 1.949 -1.091
N -1.262 2.633 -2.072
H 0.538 -2.105 2.156
H -1.243 3.634 -1.969
H 1.571 -0.000 1.514
H -1.685 0.146 -1.282
C -0.851 0.629 -0.787
H 2.120 2.329 0.961
C 0.004 -3.712 0.897
C -0.099 -0.091 0.147
H 1.467 -2.220 0.672
C 0.447 -2.288 1.079
C 0.543 2.566 -0.456
H 0.796 3.591 -0.693
C 0.983 0.529 0.780
H -2.202 2.299 -2.203
H 0.609 -4.464 1.428
O -0.934 -4.037 0.211
H -1.078 -1.848 -0.210
N -0.472 -1.391 0.452